**Geometry, computed (gas phase, Å, at the energy minimum)**

41
C14H17N6O3P
C -3.378 -0.484 -2.910
O 0.687 2.048 1.140
H 0.700 3.093 3.660
N -1.379 0.615 -2.027
H 3.000 3.376 4.726
C -0.666 0.995 -0.969
N 3.746 2.523 2.927
C 0.460 -0.261 2.001
C -1.101 0.733 0.328
H 1.725 -2.666 -2.134
H 3.571 1.686 0.949
N -1.601 2.016 3.563
H 1.980 -3.673 1.702
P 0.937 -2.181 0.096
H 3.201 -2.987 0.610
H 0.266 1.508 -1.148
H 1.004 -0.043 2.921
H 2.280 -0.462 1.040
C 2.190 -3.393 0.672
H 2.728 -1.412 -1.390
H -3.148 -0.272 -6.090
C -2.966 -0.261 -0.474
N 1.573 2.842 3.226
H 2.134 -4.291 0.056
N 1.326 -0.787 0.986
H -0.334 -0.971 2.240
C 3.066 2.079 1.813
C -2.525 -0.014 -1.773
H -4.666 -0.178 -5.149
H -3.755 -1.697 -5.199
N -2.248 0.110 0.583
C -0.244 1.038 1.533
C 1.727 2.268 1.987
H -3.904 -0.768 -0.300
O -4.413 -1.082 -2.737
C -1.071 1.558 2.643
C -3.672 -0.614 -5.206
O -2.875 -0.173 -4.099
C 2.825 2.964 3.747
C 1.704 -1.770 -1.514
H 1.116 -1.012 -2.027

Structure: COC(=O)c1cnc([C@@](C#N)(CNP(C)C)Oc2cnc[nH]2)cn1